Computed bond dissociation enthalpies (gas phase, 298.15 K, ±0.5 kcal/mol):

**C=Cc1coc(N)n1**

{"bond": "C-C", "radicals_formed": "[CH]=C (vinyl radical) + Nc1n[c]co1", "bond_dissociation_enthalpy_kcal_per_mol": 124.6}
{"bond": "C-H", "radicals_formed": "C=Cc1[c]oc(N)n1 + [H] (hydrogen atom)", "bond_dissociation_enthalpy_kcal_per_mol": 121.8}
{"bond": "C-N", "radicals_formed": "C=Cc1co[c]n1 + [NH2] (amino radical)", "bond_dissociation_enthalpy_kcal_per_mol": 115.3}
{"bond": "C-H", "radicals_formed": "[CH]=Cc1coc(N)n1 + [H] (hydrogen atom)", "bond_dissociation_enthalpy_kcal_per_mol": 112.8}
{"bond": "C-H", "radicals_formed": "C=[C]c1coc(N)n1 + [H] (hydrogen atom)", "bond_dissociation_enthalpy_kcal_per_mol": 106.6}
{"bond": "N-H", "radicals_formed": "C=Cc1coc([NH])n1 + [H] (hydrogen atom)", "bond_dissociation_enthalpy_kcal_per_mol": 88.8}

**C=Cc1coc(NC(C)=O)n1**

{"bond": "C-C", "radicals_formed": "[CH]=C (vinyl radical) + CC(=O)Nc1n[c]co1", "bond_dissociation_enthalpy_kcal_per_mol": 125.1}
{"bond": "C-H", "radicals_formed": "C=Cc1[c]oc(NC(C)=O)n1 + [H] (hydrogen atom)", "bond_dissociation_enthalpy_kcal_per_mol": 122.2}
{"bond": "C-N", "radicals_formed": "C=Cc1co[c]n1 + CC([NH])=O", "bond_dissociation_enthalpy_kcal_per_mol": 118.3}
{"bond": "C-H", "radicals_formed": "[CH]=Cc1coc(NC(C)=O)n1 + [H] (hydrogen atom)", "bond_dissociation_enthalpy_kcal_per_mol": 112.9}
{"bond": "C-H", "radicals_formed": "C=[C]c1coc(NC(C)=O)n1 + [H] (hydrogen atom)", "bond_dissociation_enthalpy_kcal_per_mol": 110.5}
{"bond": "C-H", "radicals_formed": "[CH2]C(=O)Nc1nc(C=C)co1 + [H] (hydrogen atom)", "bond_dissociation_enthalpy_kcal_per_mol": 98.0}
{"bond": "N-H", "radicals_formed": "C=Cc1coc([N]C(C)=O)n1 + [H] (hydrogen atom)", "bond_dissociation_enthalpy_kcal_per_mol": 95.1}
{"bond": "C-C", "radicals_formed": "C=Cc1coc(N[C]=O)n1 + [CH3] (methyl radical)", "bond_dissociation_enthalpy_kcal_per_mol": 90.5}
{"bond": "C-N", "radicals_formed": "C=Cc1coc([NH])n1 + C[C]=O (acetyl radical)", "bond_dissociation_enthalpy_kcal_per_mol": 78.2}

**C=Cc1coc(O)n1**

{"bond": "C-C", "radicals_formed": "[CH]=C (vinyl radical) + Oc1n[c]co1", "bond_dissociation_enthalpy_kcal_per_mol": 125.0}
{"bond": "C-H", "radicals_formed": "C=Cc1[c]oc(O)n1 + [H] (hydrogen atom)", "bond_dissociation_enthalpy_kcal_per_mol": 122.1}
{"bond": "C-O", "radicals_formed": "C=Cc1co[c]n1 + [OH] (hydroxyl radical)", "bond_dissociation_enthalpy_kcal_per_mol": 121.9}
{"bond": "C-H", "radicals_formed": "[CH]=Cc1coc(O)n1 + [H] (hydrogen atom)", "bond_dissociation_enthalpy_kcal_per_mol": 112.9}
{"bond": "C-H", "radicals_formed": "C=[C]c1coc(O)n1 + [H] (hydrogen atom)", "bond_dissociation_enthalpy_kcal_per_mol": 110.4}
{"bond": "O-H", "radicals_formed": "C=Cc1coc([O])n1 + [H] (hydrogen atom)", "bond_dissociation_enthalpy_kcal_per_mol": 77.6}